## Effects of one substituent, computed (isolated molecules, 298.15 K, from a machine-learned potential, ±0.6 kcal/mol)

### Bond dissociation enthalpy

| substituent | molecule | product | bond dissociation enthalpy (kcal/mol) |
| --- | --- | --- | --- |
| benzyl | CN(CCl)C(=O)CCc1ccccc1 | CN([CH]Cl)C(=O)CCc1ccccc1 + [H] | 95.3 |
| acetoxy | CC(=O)OCC(=O)N(C)CCl | CC(=O)OCC(=O)N(C)[CH]Cl + [H] | 95.4 |
| tert-butyl | CN(CCl)C(=O)CC(C)(C)C | CN([CH]Cl)C(=O)CC(C)(C)C + [H] | 95.7 |
| hydroxy | CN(CCl)C(=O)CO | CN([CH]Cl)C(=O)CO + [H] | 95.7 |
| acetamido | CC(=O)NCC(=O)N(C)CCl | CC(=O)NCC(=O)N(C)[CH]Cl + [H] | 95.8 |
| hydroxymethyl | CN(CCl)C(=O)CCO | CN([CH]Cl)C(=O)CCO + [H] | 95.8 |
| methoxycarbonyl | COC(=O)CC(=O)N(C)CCl | COC(=O)CC(=O)N(C)[CH]Cl + [H] | 95.9 |
| 4-methoxyphenyl | COc1ccc(CC(=O)N(C)CCl)cc1 | COc1ccc(CC(=O)N(C)[CH]Cl)cc1 + [H] | 95.9 |
| fluoro | CN(CCl)C(=O)CF | CN([CH]Cl)C(=O)CF + [H] | 96.1 |
| carbamoyl | CN(CCl)C(=O)CC(N)=O | CN([CH]Cl)C(=O)CC(N)=O + [H] | 96.8 |
| H | CC(=O)N(C)CCl | CC(=O)N(C)[CH]Cl + [H] | 96.9 |
| cyano | CN(CCl)C(=O)CC#N | CN([CH]Cl)C(=O)CC#N + [H] | 97.0 |

| substituent | molecule | product | bond dissociation enthalpy (kcal/mol) |
| --- | --- | --- | --- |
| benzyl | COCc1nccc(Cc2ccccc2)n1 | COCc1n[c]cc(Cc2ccccc2)n1 + [H] | 106.1 |
| H | COCc1ncccn1 | COCc1n[c]ccn1 + [H] | 106.3 |
| isopropenyl | C=C(C)c1ccnc(COC)n1 | C=C(C)c1c[c]nc(COC)n1 + [H] | 106.4 |
| vinyl | C=Cc1ccnc(COC)n1 | C=Cc1c[c]nc(COC)n1 + [H] | 106.6 |
| methoxycarbonyl | COCc1nccc(C(=O)OC)n1 | COCc1n[c]cc(C(=O)OC)n1 + [H] | 107.0 |
| chloro | COCc1nccc(Cl)n1 | COCc1n[c]cc(Cl)n1 + [H] | 107.3 |

### Deprotonation enthalpy

| substituent | molecule | product | deprotonation enthalpy (kcal/mol) |
| --- | --- | --- | --- |
| nitro | NC(NC(=O)c1ccccc1)[N+](=O)[O-] | N[C-](NC(=O)c1ccccc1)[N+](=O)[O-] | 342.3 |
| formyl | NC(C=O)NC(=O)c1ccccc1 | N[C-](C=O)NC(=O)c1ccccc1 | 351.7 |
| acetyl | CC(=O)C(N)NC(=O)c1ccccc1 | CC(=O)[C-](N)NC(=O)c1ccccc1 | 354.7 |
| carboxy | NC(NC(=O)c1ccccc1)C(=O)O | N[C-](NC(=O)c1ccccc1)C(=O)O | 357.8 |
| methoxycarbonyl | COC(=O)C(N)NC(=O)c1ccccc1 | COC(=O)[C-](N)NC(=O)c1ccccc1 | 361.8 |
| methylsulfonyl | CS(=O)(=O)C(N)NC(=O)c1ccccc1 | CS(=O)(=O)[C-](N)NC(=O)c1ccccc1 | 362.7 |
| cyano | N#CC(N)NC(=O)c1ccccc1 | N#C[C-](N)NC(=O)c1ccccc1 | 363.9 |
| carbamoyl | NC(=O)C(N)NC(=O)c1ccccc1 | NC(=O)[C-](N)NC(=O)c1ccccc1 | 365.1 |